# Vibrations (calculated, gas phase, harmonic)

## C=CC[C@H]1CCOC1=O, C7H10O2

Frequencies (harmonic, cm-1): 66, 86, 105, 192, 217, 266, 398, 448, 506, 559, 659, 684, 754, 794, 854, 906, 933, 941, 977, 998, 1034, 1072, 1076, 1114, 1179, 1182, 1220, 1244, 1267, 1294, 1321, 1343, 1352, 1380, 1408, 1459, 1483, 1505, 1535, 1694, 1843, 3031, 3046, 3059, 3070, 3092, 3128, 3140, 3142, 3156, 3235
Zero-point energy: 4.367 eV
Entropy at 298.15 K (vibrations below 60 cm^-1 counted as 60): 385.2 J/(mol K)
Rotational constants (GHz): 2.614, 1.265, 1.034

## CC(=O)OBCCF, C4H8BFO2

Frequencies (harmonic, cm-1): 40, 63, 88, 121, 124, 171, 223, 323, 425, 562, 578, 624, 647, 825, 853, 908, 1010, 1023, 1052, 1071, 1098, 1133, 1230, 1237, 1278, 1319, 1336, 1410, 1416, 1461, 1478, 1487, 1525, 1839, 2662, 3024, 3059, 3065, 3066, 3119, 3139, 3186
Zero-point energy: 3.366 eV
Entropy at 298.15 K (vibrations below 60 cm^-1 counted as 60): 407.6 J/(mol K)
Rotational constants (GHz): 5.337, 0.797, 0.718

## CC(=N)CC(F)(F)F, C4H6F3N

Frequencies (harmonic, cm-1): 30, 82, 145, 188, 306, 343, 414, 461, 520, 543, 570, 682, 809, 861, 892, 965, 1026, 1078, 1125, 1152, 1191, 1286, 1306, 1376, 1402, 1428, 1470, 1487, 1490, 1705, 3046, 3074, 3120, 3140, 3151, 3446
Zero-point energy: 2.809 eV
Entropy at 298.15 K (vibrations below 60 cm^-1 counted as 60): 373.8 J/(mol K)
Rotational constants (GHz): 3.517, 1.425, 1.267

## COc1ccc(C[C@H](O)[C@H](O)C(N)=O)cc1, C11H15NO4

Frequencies (harmonic, cm-1): 34, 41, 42, 74, 82, 98, 155, 180, 236, 254, 280, 323, 349, 356, 368, 387, 400, 426, 431, 448, 499, 516, 531, 560, 568, 624, 647, 667, 726, 737, 771, 828, 838, 850, 887, 904, 953, 981, 1027, 1033, 1071, 1082, 1108, 1128, 1134, 1170, 1183, 1195, 1198, 1214, 1234, 1258, 1286, 1290, 1313, 1337, 1342, 1352, 1370, 1387, 1436, 1454, 1480, 1482, 1489, 1507, 1518, 1554, 1627, 1630, 1664, 1754, 2996, 3013, 3022, 3053, 3091, 3122, 3160, 3172, 3173, 3206, 3220, 3564, 3651, 3713, 3786
Zero-point energy: 6.962 eV
Entropy at 298.15 K (vibrations below 60 cm^-1 counted as 60): 527.3 J/(mol K)
Rotational constants (GHz): 1.540, 0.198, 0.191

## C[C@H](C=O)c1ccccc1, C9H10O

Frequencies (harmonic, cm-1): 40, 68, 125, 208, 236, 257, 306, 362, 410, 536, 561, 625, 675, 713, 765, 772, 861, 885, 931, 940, 990, 1008, 1017, 1040, 1052, 1090, 1107, 1148, 1174, 1202, 1221, 1282, 1336, 1344, 1368, 1408, 1424, 1488, 1497, 1500, 1533, 1632, 1652, 1777, 2928, 3024, 3052, 3134, 3135, 3170, 3173, 3188, 3197, 3209
Zero-point energy: 4.512 eV
Entropy at 298.15 K (vibrations below 60 cm^-1 counted as 60): 397.1 J/(mol K)
Rotational constants (GHz): 2.909, 0.839, 0.774

## COC#CCS(C)(=O)=O, C5H8O3S

Frequencies (harmonic, cm-1): 31, 48, 67, 144, 153, 193, 238, 272, 284, 323, 368, 437, 460, 519, 560, 693, 780, 780, 898, 972, 986, 1010, 1164, 1179, 1200, 1210, 1263, 1336, 1352, 1383, 1445, 1461, 1465, 1481, 1500, 1510, 2358, 3057, 3063, 3066, 3120, 3144, 3171, 3182, 3184
Zero-point energy: 3.503 eV
Entropy at 298.15 K (vibrations below 60 cm^-1 counted as 60): 431.4 J/(mol K)
Rotational constants (GHz): 3.399, 0.625, 0.619